Conformers of C[Si](C)(c1[nH]nnc1N(N)C=O)[C@H](C#N)Cc1ccccc1 (computed, isolated molecules, atoms numbered as in the SMILES, hydrogens last, ±0.1 kcal/mol):

conformer: shape | relative energy (kcal/mol)
1: C1-Si2-C4-N5 22°; N7-C8-N9-N10 -25°; C8-N9-N10-H30 46°; C8-N9-C11-O12 10°; C1-Si2-C13-C14 77° | 0.00
2: C1-Si2-C4-N5 -4°; N7-C8-N9-N10 -176°; C8-N9-N10-H30 116°; C8-N9-C11-O12 171°; C1-Si2-C13-C14 63° | 1.75
3: C1-Si2-C4-N5 -112°; N7-C8-N9-N10 -3°; C8-N9-N10-H30 56°; C8-N9-C11-O12 0°; C1-Si2-C13-C14 -165° | 2.00
4: C1-Si2-C4-N5 -139°; N7-C8-N9-N10 17°; C8-N9-N10-H30 67°; C8-N9-C11-O12 -9°; C1-Si2-C13-C14 174° | 2.11
5: C1-Si2-C4-N5 2°; N7-C8-N9-N10 180°; C8-N9-N10-H30 118°; C8-N9-C11-O12 -175°; C1-Si2-C13-C14 -153° | 2.49